# Reaction thermochemistry, computed (gas phase, 298.15 K, machine-learned potential, ±1 kcal/mol)

| reaction | type | reaction enthalpy (kcal/mol) | Gibbs energy of reaction (kcal/mol) |
| --- | --- | --- | --- |
| FC(F)(F)n1ncnn1 + nitric acid (O[N+](=O)[O-]) → O=[N+]([O-])c1nnn(C(F)(F)F)n1 + water (O) | nitration of the aromatic ring with nitric acid | -15.5 | -14.3 |
| FC(F)(NCC12CCCC1CCOCN2)n1ccnc1 + chlorine (ClCl) → FC(F)(NCC12CCCC1CCOCN2)n1cnc(Cl)c1 + hydrogen chloride (Cl) | chlorination of the aromatic ring | -26.3 | -25.5 |
| FC(F)(S)c1nnno1 + methane (C) → Cc1nnno1 + FC(F)S | exchange of groups with methane | -7.7 | -10.3 |
| FC(F)C(Cn1cnnc1)c1cnsc1 + nitric acid (O[N+](=O)[O-]) → O=[N+]([O-])c1sncc1C(Cn1cnnc1)C(F)F + water (O) | nitration of the aromatic ring with nitric acid | -21.6 | -19.6 |
| FC(F)C(NC1CNCNC1)c1cccc2ccccc12 + nitric acid (O[N+](=O)[O-]) → O=[N+]([O-])c1ccc(C(NC2CNCNC2)C(F)F)c2ccccc12 + water (O) | nitration of the aromatic ring with nitric acid | -27.1 | -25.5 |
| FC(F)C(c1ncc[nH]1)c1n[nH]nc1OC(F)(F)F + nitric acid (O[N+](=O)[O-]) → O=[N+]([O-])c1c[nH]c(C(c2n[nH]nc2OC(F)(F)F)C(F)F)n1 + water (O) | nitration of the aromatic ring with nitric acid | -27.9 | -26.0 |